**Computed conformers of N#C[C@@](N)(CCl)Cc1ccc(F)cc1 (isolated molecules, atoms numbered as in the SMILES, hydrogens last, ±0.1 kcal/mol)**

| conformer | shape | energy above the lowest (kcal/mol) |
| --- | --- | --- |
| 1 | C2-C3-N4-H15 61°; C2-C3-C5-Cl6 -63°; C2-C3-C7-C8 66°; C3-C7-C8-C9 -87° | 0.00 |
| 2 | C2-C3-N4-H15 50°; C2-C3-C5-Cl6 58°; C2-C3-C7-C8 66°; C3-C7-C8-C9 96° | 0.75 |
| 3 | C2-C3-N4-H15 -57°; C2-C3-C5-Cl6 -63°; C2-C3-C7-C8 -63°; C3-C7-C8-C9 80° | 0.85 |
| 4 | C2-C3-N4-H15 -65°; C2-C3-C5-Cl6 -178°; C2-C3-C7-C8 -62°; C3-C7-C8-C9 84° | 1.35 |
| 5 | C2-C3-N4-H15 -68°; C2-C3-C5-Cl6 -178°; C2-C3-C7-C8 68°; C3-C7-C8-C9 -84° | 1.63 |